## Conformers (computed, isolated molecules, atoms numbered as in the SMILES, hydrogens last, from a machine-learned potential, ±0.004 eV)

### CCOC[C@](C)(CCO)[C@H]1C[C@@](C)(N(C)C#N)CCS1

| conformer | shape | ΔE (eV) |
| --- | --- | --- |
| 1 | C1-C2-O3-C4 -179°; C2-O3-C4-C5 174°; O3-C4-C5-C6 -180°; C4-C5-C7-C8 38°; C5-C7-C8-O9 63°; C5 on C10 equatorial; C13 on C12 axial; N14 on C12 equatorial | 0.000 |
| 2 | C1-C2-O3-C4 82°; C2-O3-C4-C5 -171°; O3-C4-C5-C6 -49°; C4-C5-C7-C8 -173°; C5-C7-C8-O9 -172°; C5 on C10 equatorial; C13 on C12 axial; N14 on C12 equatorial | 0.064 |
| 3 | C1-C2-O3-C4 -179°; C2-O3-C4-C5 176°; O3-C4-C5-C6 178°; C4-C5-C7-C8 -175°; C5-C7-C8-O9 -64°; C5 on C10 equatorial; C13 on C12 axial; N14 on C12 equatorial | 0.106 |
| 4 | C1-C2-O3-C4 79°; C2-O3-C4-C5 -174°; O3-C4-C5-C6 178°; C4-C5-C7-C8 171°; C5-C7-C8-O9 80°; C5 on C10 equatorial; C13 on C12 axial; N14 on C12 equatorial | 0.115 |
| 5 | C1-C2-O3-C4 69°; C2-O3-C4-C5 165°; O3-C4-C5-C6 178°; C4-C5-C7-C8 147°; C5-C7-C8-O9 169°; C5 on C10 equatorial; C13 on C12 axial; N14 on C12 equatorial | 0.143 |

### CCOC[C@](C)(CCO)[C@@H]1C[C@](C)(N(C)C#N)CCS1

| conformer | shape | ΔE (eV) |
| --- | --- | --- |
| 1 | C1-C2-O3-C4 -178°; C2-O3-C4-C5 180°; O3-C4-C5-C6 -165°; C4-C5-C7-C8 -68°; C5-C7-C8-O9 177°; C5 on C10 equatorial; C13 on C12 axial; N14 on C12 equatorial | 0.000 |
| 2 | C1-C2-O3-C4 81°; C2-O3-C4-C5 -174°; O3-C4-C5-C6 -44°; C4-C5-C7-C8 -58°; C5-C7-C8-O9 -65°; C5 on C10 equatorial; C13 on C12 axial; N14 on C12 equatorial | 0.013 |
| 3 | C1-C2-O3-C4 69°; C2-O3-C4-C5 158°; O3-C4-C5-C6 -174°; C4-C5-C7-C8 -43°; C5-C7-C8-O9 70°; C5 on C10 equatorial; C13 on C12 axial; N14 on C12 equatorial; hydrogen bond O9-H···O3 1.93 Å | 0.072 |
| 4 | C1-C2-O3-C4 -179°; C2-O3-C4-C5 176°; O3-C4-C5-C6 57°; C4-C5-C7-C8 132°; C5-C7-C8-O9 68°; C5 on C10 equatorial; C13 on C12 axial; N14 on C12 equatorial | 0.088 |
| 5 | C1-C2-O3-C4 79°; C2-O3-C4-C5 -177°; O3-C4-C5-C6 -63°; C4-C5-C7-C8 56°; C5-C7-C8-O9 173°; C5 on C10 equatorial; C13 on C12 axial; N14 on C12 equatorial | 0.090 |

### CCOC[C@](C)(CCO)[C@@H]1C[C@@](C)(N(C)C#N)CCS1

| conformer | shape | ΔE (eV) |
| --- | --- | --- |
| 1 | C1-C2-O3-C4 71°; C2-O3-C4-C5 167°; O3-C4-C5-C6 -43°; C4-C5-C7-C8 86°; C5-C7-C8-O9 -64°; C5 on C10 equatorial; C13 on C12 equatorial; N14 on C12 axial | 0.000 |
| 2 | C1-C2-O3-C4 180°; C2-O3-C4-C5 -179°; O3-C4-C5-C6 -67°; C4-C5-C7-C8 56°; C5-C7-C8-O9 179°; C5 on C10 equatorial; C13 on C12 equatorial; N14 on C12 axial | 0.068 |
| 3 | C1-C2-O3-C4 -69°; C2-O3-C4-C5 -168°; O3-C4-C5-C6 49°; C4-C5-C7-C8 62°; C5-C7-C8-O9 -75°; hydrogen bond O9-H···O3 1.83 Å | 0.095 |
| 4 | C1-C2-O3-C4 78°; C2-O3-C4-C5 -178°; O3-C4-C5-C6 54°; C4-C5-C7-C8 170°; C5-C7-C8-O9 -84°; C5 on C10 equatorial; C13 on C12 equatorial; N14 on C12 axial | 0.104 |
| 5 | C1-C2-O3-C4 180°; C2-O3-C4-C5 180°; O3-C4-C5-C6 175°; C4-C5-C7-C8 -174°; C5-C7-C8-O9 -63° | 0.108 |